Bonds broken and formed, computed (gas phase, 298.15 K, bond dissociation enthalpies in kJ/mol, from a machine-learned potential, ±2 kJ/mol):

CC(=O)Nc1cc(C(F)(F)F)no1 + Cl -> CC(=O)Cl + Nc1cc(C(F)(F)F)no1; broken C-N in CC(=O)Nc1cc(C(F)(F)F)no1 335, Cl-H in Cl 431; formed C-Cl in CC(=O)Cl 352, N-H in Nc1cc(C(F)(F)F)no1 371; ΔH 766 - 723 = 43 kJ/mol